Calculated reaction enthalpies from bond strengths (isolated molecules, 298.15 K, bond dissociation enthalpies in kJ/mol, machine-learned potential, ±2 kJ/mol)

CN(C)CC#CCCl + water, O → OC#CCCl + trimethylamine, CN(C)C; broken C-C in CN(C)CC#CCCl 490, O-H in water, O 496; formed C-O in OC#CCCl 513, C-H in trimethylamine, CN(C)C 387; ΔH 986 - 900 = 86 kJ/mol